**Enthalpies of isomers of C12H20O (computed, gas phase, 298.15 K, from a machine-learned potential, ±1 kJ/mol)**

isomer                              enthalpy above the lowest of these (kJ/mol)
CC(C)[C@@H]1CCC(=O)[C@H](C2CC2)C1   0.0
CC(C)[C@@H]1CCC(=O)[C@@H](C2CC2)C1  3.2